Reaction thermochemistry (computed, gas phase, 298.15 K, ±1.7 to 5 kJ/mol)

reaction: type; heat of reaction (kJ/mol); Gibbs energy of reaction (kJ/mol); log10 K
- C#CCCOC(=S)Cc1ccc(C#N)cc1 + C (methane) → C#CCCOC(C)=S + Cc1ccc(C#N)cc1: exchange of groups with methane; 9.0; -9.6; 1.7
- C#CCCOC(=S)Cc1ccc(C#N)cc1 + ClCl (chlorine) → C#CC(Cl)COC(=S)Cc1ccc(C#N)cc1 + Cl (hydrogen chloride): chlorination of a saturated carbon; -107.3; -103.1; 18.1
- O=[N+]([O-])c1ccc(O)s1 + ClCl (chlorine) → O=[N+]([O-])c1cc(Cl)c(O)s1 + Cl (hydrogen chloride): chlorination of the aromatic ring; -116.1; -113.7; 19.9
- O=[N+]([O-])c1ccc(O)s1 + ClCl (chlorine) → O=[N+]([O-])c1sc(O)cc1Cl + Cl (hydrogen chloride): chlorination of the aromatic ring; -97.0; -96.1; 16.8
- N#Cc1cccc(C(=O)N2CC(C#N)CCCC2N)c1 + C (methane) → Cc1cccc(C#N)c1 + N#CC1CCCC(N)N(C=O)C1: exchange of groups with methane; 12.9; -2.8; 0.5
- N#Cc1cccc(C(=O)N2CC(C#N)CCCC2N)c1 + ClCl (chlorine) → N#Cc1cccc(C(=O)N2CC(C#N)CC(Cl)CC2N)c1 + Cl (hydrogen chloride): chlorination of a saturated carbon; -112.1; -107.4; 18.8
- N#Cc1cccc2cc[nH]c12 + C (methane) → C#N (hydrogen cyanide) + Cc1cccc2cc[nH]c12: exchange of groups with methane; 43.4; 40.5; -7.1
- N#Cc1cccc2cc[nH]c12 + ClCl (chlorine) → N#Cc1c(Cl)ccc2cc[nH]c12 + Cl (hydrogen chloride): chlorination of the aromatic ring; -114.8; -112.7; 19.8
- O=C1C=CC=CC1c1ccco1 + C=C (ethylene) → O=C1C2C=CC(CC2)C1c1ccco1: Diels-Alder reaction with ethylene; -137.0; -78.1; 13.7
- O=C1C=CC=CC1c1ccco1 + ClCl (chlorine) → O=C1C=CC=CC1(Cl)c1ccco1 + Cl (hydrogen chloride): chlorination of a saturated carbon; -110.5; -106.6; 18.7
- CBCl + ClCl (chlorine) → ClBCCl + Cl (hydrogen chloride): chlorination of a saturated carbon; -99.7; -96.0; 16.8
- C=CCOc1cccc(C(=O)O)c1 + C (methane) → C=CC (propene) + COc1cccc(C(=O)O)c1: exchange of groups with methane; 15.6; 7.7; -1.4
- C=CCOc1cccc(C(=O)O)c1 + Cl (hydrogen chloride) → O=C(O)c1cccc(OCCCCl)c1: addition of hydrogen chloride to the C=C bond; -70.0; -22.5; 3.9
- CC(=O)Nc1ccc2ccc(N(C)C)cc2n1 + ClCl (chlorine) → CN(C)c1ccc2ccc(NC(=O)CCl)nc2c1 + Cl (hydrogen chloride): chlorination of a saturated carbon; -110.1; -106.3; 18.6
- CC(=O)Nc1ccc2ccc(N(C)C)cc2n1 + O[N+](=O)[O-] (nitric acid) → CC(=O)Nc1ccc2cc([N+](=O)[O-])c(N(C)C)cc2n1 + O (water): nitration of the aromatic ring with nitric acid; -103.4; -97.6; 17.1
- C#Cc1ncsc1OC(OC)c1c(S(C)(=O)=O)noc1S(C)(=O)=O + ClCl (chlorine) → C#Cc1ncsc1OC(OC)c1c(S(C)(=O)=O)noc1S(=O)(=O)CCl + Cl (hydrogen chloride): chlorination of a saturated carbon; -85.1; -81.6; 14.3
- C#Cc1ncsc1OC(OC)c1c(S(C)(=O)=O)noc1S(C)(=O)=O + ClCl (chlorine) → C#Cc1nc(Cl)sc1OC(OC)c1c(S(C)(=O)=O)noc1S(C)(=O)=O + Cl (hydrogen chloride): chlorination of the aromatic ring; -111.1; -109.3; 19.2
- O=C(OC(F)F)C1(CO)OCCC(O)C1Cl + C (methane) → CC1(C(=O)OC(F)F)OCCC(O)C1Cl + CO (methanol): exchange of groups with methane; 23.1; 12.7; -2.2
- O=C(OC(F)F)C1(CO)OCCC(O)C1Cl → O=C1CCOC(CO)(C(=O)OC(F)F)C1Cl + [H][H] (hydrogen): loss of hydrogen from the alcohol; 87.8; 46.2; -8.1
- CSc1cccc2ccc(C(C)=O)cc12 + OO (hydrogen peroxide) → CC(=O)c1ccc2cccc(S(C)=O)c2c1 + O (water): oxidation of the sulfur atom with hydrogen peroxide; -211.1; -203.7; 35.7
- CSc1cccc2ccc(C(C)=O)cc12 + CN (methylamine) → CN=C(C)c1ccc2cccc(SC)c2c1 + O (water): imine formation with methylamine; -0.3; 5.2; -0.9